**Computed enthalpies of isomers (isolated molecules, 298.15 K)**

**C8H10O2 (±0.2 kcal/mol)**

isomer: relative enthalpy (kcal/mol)
O=C[C@H]1C=CCC[C@H]1C=O: 1.1
O=C[C@H]1C=CCC[C@@H]1C=O: 0.0

**C5H8N2O3S (±0.2 kcal/mol)**

CN[C@]1(C=O)CS[C@H]1[N+](=O)[O-]: 3.5
CN[C@]1(C=O)CS[C@@H]1[N+](=O)[O-]: 0.0

**C11H14O2 (±0.6 kcal/mol)**

CCc1cccc(OCC(C)=O)c1: 13.3
O[C@H]1CO[C@@H](Cc2ccccc2)C1: 12.6
CC(=O)CC[C@H](O)c1ccccc1: 4.3
Oc1ccc2c(c1)CCC[C@H](O)C2: 0.0